## Enthalpies of isomers (computed, gas phase, 298.15 K)

### C7H8O3 (±0.2 kcal/mol)

| isomer | ΔH relative to the lowest isomer listed (kcal/mol) |
| --- | --- |
| C#CC/C(O)=C\CC(=O)O | 4.8 |
| C#CC/C(O)=C/CC(=O)O | 0.0 |

### C9H15NO (±0.2 kcal/mol)

| isomer | ΔH relative to the lowest isomer listed (kcal/mol) |
| --- | --- |
| C=CCC(=C)CO/C=C\CN | 1.2 |
| C=CCC(=C)CO/C=C/CN | 0.0 |

### C5H9N7O2 (±0.2 kcal/mol)

| isomer | ΔH relative to the lowest isomer listed (kcal/mol) |
| --- | --- |
| Cc1nnnn1/C(=N\O)NC(=O)CN | 2.2 |
| Cc1nnnn1/C(=N/O)NC(=O)CN | 0.0 |

### C8H12O3 (±0.5 kcal/mol)

| isomer | ΔH relative to the lowest isomer listed (kcal/mol) |
| --- | --- |
| O=C(O)CC(=O)CC1CCC1 | 27.7 |
| O=C[C@H]1CCC(=O)[C@H](CO)C1 | 26.3 |
| CC(C)(C)[C@H]1CC(=O)OC1=O | 0.0 |

### C13H11FO2 (±0.3 kcal/mol)

| isomer | ΔH relative to the lowest isomer listed (kcal/mol) |
| --- | --- |
| C=C/C=C(\C(C)=O)C(=O)c1ccc(F)cc1 | 1.3 |
| C=C/C=C(/C(C)=O)C(=O)c1ccc(F)cc1 | 0.0 |

### C15H19F3N2O2S (±0.3 kcal/mol)

| isomer | ΔH relative to the lowest isomer listed (kcal/mol) |
| --- | --- |
| Nc1cc(SCO[C@H]2[C@H]3C[C@H]3C[C@H]3C[C@@H](C(F)(F)F)C[C@H]32)no1 | 2.2 |
| Nc1cc(SCO[C@H]2[C@H]3C[C@H]3C[C@@H]3C[C@@H](C(F)(F)F)C[C@@H]32)no1 | 0.0 |